# Computed electron affinities of radicals (gas phase, 298.15 K, from a machine-learned potential, ±2 kJ/mol)

| radical | anion | electron affinity (kJ/mol) |
| --- | --- | --- |
| C=CCN(C)C(=O)[CH]S | C=CCN(C)C(=O)[CH-]S | 145 |
| [O]C(=Cc1ccccc1)CC(F)(F)F | [O-]C(=Cc1ccccc1)CC(F)(F)F | 236 |
| C=CCN(C)C(=O)C[S] | C=CCN(C)C(=O)C[S-] | 241 |
| CSC1=CC=C(C(=O)O)[N]1 | CSc1ccc(C(=O)O)[n-]1 | 282 |
| N#Cn1nc(CN)c([O])c1C#COC[N+](=O)[O-] | N#Cn1nc(CN)c([O-])c1C#COC[N+](=O)[O-] | 294 |
| CSc1ccc(C([O])=O)[nH]1 | CSc1ccc(C(=O)[O-])[nH]1 | 372 |